Computed conformers (isolated molecules, atoms numbered as in the SMILES, hydrogens last, machine-learned potential, ±0.1 kcal/mol)

C=C[C@H](O/C=C/C=O)C(=C)C:

conformer: shape, relative energy (kcal/mol)
1: C1-C2-C3-O4 4°; C2-C3-O4-C5 166°; C3-O4-C5-C6 1°; C5-C6-C7-O8 180°; C2-C3-C9-C10 -100°, 0.00
2: C1-C2-C3-O4 144°; C2-C3-O4-C5 164°; C3-O4-C5-C6 0°; C5-C6-C7-O8 180°; C2-C3-C9-C10 -102°, 0.33
3: C1-C2-C3-O4 3°; C2-C3-O4-C5 172°; C3-O4-C5-C6 179°; C5-C6-C7-O8 -180°; C2-C3-C9-C10 -113°, 0.81
4: C1-C2-C3-O4 -134°; C2-C3-O4-C5 76°; C3-O4-C5-C6 -1°; C5-C6-C7-O8 -180°; C2-C3-C9-C10 -117°, 0.95
5: C1-C2-C3-O4 -1°; C2-C3-O4-C5 161°; C3-O4-C5-C6 3°; C5-C6-C7-O8 -180°; C2-C3-C9-C10 100°, 1.46

C=C[C@H](O/C=C\C=O)C(=C)C:

1: C1-C2-C3-O4 3°; C2-C3-O4-C5 172°; C3-O4-C5-C6 178°; C5-C6-C7-O8 180°; C2-C3-C9-C10 -112°, 0.00
2: C1-C2-C3-O4 8°; C2-C3-O4-C5 76°; C3-O4-C5-C6 -175°; C5-C6-C7-O8 180°; C2-C3-C9-C10 -110°, 0.44
3: C1-C2-C3-O4 -128°; C2-C3-O4-C5 165°; C3-O4-C5-C6 176°; C5-C6-C7-O8 -180°; C2-C3-C9-C10 105°, 0.62
4: C1-C2-C3-O4 -122°; C2-C3-O4-C5 71°; C3-O4-C5-C6 -180°; C5-C6-C7-O8 -179°; C2-C3-C9-C10 -13°, 0.91
5: C1-C2-C3-O4 8°; C2-C3-O4-C5 77°; C3-O4-C5-C6 -177°; C5-C6-C7-O8 -180°; C2-C3-C9-C10 7°, 1.02

C=C[C@H](O/C=C/C=O)C(F)(F)F:

1: C1-C2-C3-O4 4°; C2-C3-O4-C5 84°; C3-O4-C5-C6 -6°; C5-C6-C7-O8 180°; C2-C3-C9-F10 63°, 0.00
2: C1-C2-C3-O4 -127°; C2-C3-O4-C5 143°; C3-O4-C5-C6 7°; C5-C6-C7-O8 179°; C2-C3-C9-F10 55°, 1.07
3: C1-C2-C3-O4 -123°; C2-C3-O4-C5 70°; C3-O4-C5-C6 180°; C5-C6-C7-O8 -180°; C2-C3-C9-F10 58°, 1.15
4: C1-C2-C3-O4 -3°; C2-C3-O4-C5 149°; C3-O4-C5-C6 174°; C5-C6-C7-O8 -180°; C2-C3-C9-F10 -178°, 1.16
5: C1-C2-C3-O4 -134°; C2-C3-O4-C5 80°; C3-O4-C5-C6 -1°; C5-C6-C7-O8 0°; C2-C3-C9-F10 -62°, 1.73

C=C[C@H](O/C=C\C=O)C(F)(F)F:

1: C1-C2-C3-O4 -3°; C2-C3-O4-C5 150°; C3-O4-C5-C6 171°; C5-C6-C7-O8 179°; C2-C3-C9-F10 60°, 0.00
2: C1-C2-C3-O4 3°; C2-C3-O4-C5 82°; C3-O4-C5-C6 -173°; C5-C6-C7-O8 -180°; C2-C3-C9-F10 -175°, 0.00
3: C1-C2-C3-O4 -124°; C2-C3-O4-C5 70°; C3-O4-C5-C6 178°; C5-C6-C7-O8 180°; C2-C3-C9-F10 59°, 0.08
4: C1-C2-C3-O4 -17°; C2-C3-O4-C5 -60°; C3-O4-C5-C6 -175°; C5-C6-C7-O8 -180°; C2-C3-C9-F10 -61°, 1.54

C=C[C@H](O/C=C\C=O)P(C)C:

1: C1-C2-C3-O4 9°; C2-C3-O4-C5 77°; C3-O4-C5-C6 -178°; C5-C6-C7-O8 -180°; C2-C3-P9-C10 74°, 0.00
2: C1-C2-C3-O4 3°; C2-C3-O4-C5 128°; C3-O4-C5-C6 175°; C5-C6-C7-O8 179°; C2-C3-P9-C10 73°, 0.85
3: C1-C2-C3-O4 -129°; C2-C3-O4-C5 71°; C3-O4-C5-C6 -179°; C5-C6-C7-O8 -179°; C2-C3-P9-C10 70°, 1.28
4: C1-C2-C3-O4 -130°; C2-C3-O4-C5 67°; C3-O4-C5-C6 173°; C5-C6-C7-O8 -179°; C2-C3-P9-C10 -72°, 1.38

C=C[C@H](O/C=C/C=O)[Si](C)(C)C:

1: C1-C2-C3-O4 13°; C2-C3-O4-C5 78°; C3-O4-C5-C6 -4°; C5-C6-C7-O8 180°; C2-C3-Si9-C10 -175°, 0.00
2: C1-C2-C3-O4 13°; C2-C3-O4-C5 74°; C3-O4-C5-C6 -179°; C5-C6-C7-O8 180°; C2-C3-Si9-C10 67°, 0.67
3: C1-C2-C3-O4 -133°; C2-C3-O4-C5 68°; C3-O4-C5-C6 179°; C5-C6-C7-O8 180°; C2-C3-Si9-C10 59°, 1.27
4: C1-C2-C3-O4 8°; C2-C3-O4-C5 142°; C3-O4-C5-C6 3°; C5-C6-C7-O8 -180°; C2-C3-Si9-C10 60°, 1.39
5: C1-C2-C3-O4 -147°; C2-C3-O4-C5 73°; C3-O4-C5-C6 0°; C5-C6-C7-O8 -1°; C2-C3-Si9-C10 177°, 2.04